Conformers of NN[C@H](c1ccccc1)n1nncc1[N+](=O)[O-] (computed, isolated molecules, atoms numbered as in the SMILES, hydrogens last, machine-learned potential, ±0.004 eV)

conformer: shape, energy above the lowest (eV)
1: H18-N1-N2-C3 84°; N1-N2-C3-C4 -176°; N2-C3-C4-C5 20°; N2-C3-N10-N11 -112°; C13-C14-N15-O16 167°; hydrogen bond N2-H···O16 2.21 Å, 0.000
2: H18-N1-N2-C3 -77°; N1-N2-C3-C4 55°; N2-C3-C4-C5 -99°; N2-C3-N10-N11 20°; C13-C14-N15-O16 -172°; hydrogen bond N1-H···N11 2.25 Å, 0.053
3: H18-N1-N2-C3 -155°; N1-N2-C3-C4 -62°; N2-C3-C4-C5 -62°; N2-C3-N10-N11 40°; C13-C14-N15-O16 172°, 0.124
4: H18-N1-N2-C3 -84°; N1-N2-C3-C4 -71°; N2-C3-C4-C5 173°; N2-C3-N10-N11 -115°; C13-C14-N15-O16 172°; hydrogen bond N2-H···O16 2.17 Å, 0.150